## Reaction enthalpies from bond strengths, computed (gas phase, 298.15 K, bond dissociation enthalpies in kcal/mol, ±0.6 kcal/mol)

C#CC1CCCC(N)O1 + water, O -> C#CC1CCCC(O)O1 + ammonia, N
Broken: C-N in C#CC1CCCC(N)O1 91.0, O-H in water, O 118.6
Formed: C-O in C#CC1CCCC(O)O1 100.1, N-H in ammonia, N 107.2
ΔH = 209.6 - 207.3 = 2.3 kcal/mol

CC(=O)c1cccc(NCC(F)(F)F)c1 + ammonia, N -> Nc1cccc(NCC(F)(F)F)c1 + acetaldehyde, CC=O
Broken: C-C in CC(=O)c1cccc(NCC(F)(F)F)c1 98.1, N-H in ammonia, N 107.2
Formed: C-N in Nc1cccc(NCC(F)(F)F)c1 104.5, C-H in acetaldehyde, CC=O 89.1
ΔH = 205.3 - 193.6 = 11.7 kcal/mol